Computed heats of reaction (gas phase, 298.15 K, ±0.5 kcal/mol)

reaction: reaction enthalpy (kcal/mol) | Gibbs energy of reaction (kcal/mol)
CC(C)(C)[N+](=O)[O-] + 3 [H][H] (hydrogen) -> CC(C)(C)N + 2 O (water): -102.5 | -99.0
CC(C)(C)[N+](=O)[O-] + C (methane) -> CC (ethane) + CC(C)[N+](=O)[O-]: 5.8 | 4.4
CC(C)(C)[N+](=O)[O-] + ClCl (chlorine) -> CC(C)(CCl)[N+](=O)[O-] + Cl (hydrogen chloride): -26.3 | -25.7
CN1CCN(CO)CC1 + ClCl (chlorine) -> OCN1CCN(CCl)CC1 + Cl (hydrogen chloride): -34.0 | -33.6
CN1CCN(CO)CC1 + ClCl (chlorine) -> CN1CCN(C(O)Cl)CC1 + Cl (hydrogen chloride): -36.5 | -36.1
CN1CCN(CO)CC1 -> CN1CCN(C=O)CC1 + [H][H] (hydrogen): 1.5 | -7.3
O=P(O)(O)OCO -> O=COP(=O)(O)O + [H][H] (hydrogen): 11.5 | 3.2
O=P(O)(O)OCO + ClCl (chlorine) -> O=P(O)(O)OC(O)Cl + Cl (hydrogen chloride): -28.1 | -27.6
O=P(O)(O)OCO + O (water) -> O=P(O)(O)O (phosphoric acid) + OCO: 3.0 | 2.3
CC1COOC1 + ClCl (chlorine) -> CC1(Cl)COOC1 + Cl (hydrogen chloride): -30.5 | -29.7
CC1COOC1 + ClCl (chlorine) -> CC1COOC1Cl + Cl (hydrogen chloride): -32.2 | -31.7